Relaxed molecules, calculated positions (Å). Atoms in no particular order

19
C6H11NS
H -1.093 -0.702 -0.488
H -1.620 2.971 0.752
H 0.767 -1.832 -1.596
C 0.514 0.681 -0.796
C -0.034 1.881 -0.091
H 0.295 -1.927 3.211
C -1.312 2.074 0.234
H -0.069 0.091 1.885
C 0.897 -1.732 2.335
H 0.704 2.625 0.189
N 0.117 -1.298 -2.160
H 1.663 -2.449 2.074
H 1.138 1.005 -1.633
C 0.703 -0.621 1.621
H -1.225 0.272 -1.954
C -0.526 -0.288 -1.330
H -2.084 1.359 -0.014
H -0.570 -1.946 -2.519
S 1.732 -0.165 0.280

SMILES: C=CS[C@H](C=C)CN

19
C7H9NO2
N 1.671 -1.738 -1.795
C -1.755 0.712 1.491
H -0.451 -0.211 -2.194
H 1.885 -0.103 -3.057
C 0.027 0.201 -0.165
H -1.959 1.077 -0.544
C 1.690 -0.292 -2.002
C 0.341 0.299 -1.642
H 1.675 -1.923 -0.799
H 0.291 1.356 -1.919
C -1.046 0.259 2.642
H -0.118 -0.396 4.605
O 0.828 -0.256 0.632
C -1.301 0.699 0.225
O -3.002 1.197 1.734
C -0.580 -0.080 3.703
H 2.511 -2.154 -2.174
H 2.466 0.218 -1.422
H -3.172 1.137 2.678

SMILES: C#C/C(O)=C\C(=O)CCN

28
C9H14N2O3
C -0.157 -3.214 1.074
O 1.402 2.769 0.888
C 2.255 1.287 -1.348
N -0.741 -0.862 1.005
O 1.691 0.940 2.014
H -0.720 -4.083 0.747
N 1.507 1.558 0.973
H -1.030 1.149 1.225
C -1.098 0.424 0.412
C 1.337 0.755 -0.297
H -0.261 -3.091 2.150
H -0.363 1.869 -0.991
C -0.629 -2.013 0.294
H -3.171 2.094 1.013
H -0.264 0.197 -1.566
H -2.755 -0.339 -0.820
H 3.251 -0.531 -1.720
H 1.605 -0.259 -0.018
C -0.129 0.844 -0.701
H 0.894 -3.387 0.842
H -0.456 -0.867 1.967
O -0.869 -2.070 -0.903
H -4.419 1.321 -0.107
C -2.513 0.427 -0.095
C 3.140 0.515 -1.973
C -3.415 1.326 0.291
H 2.141 2.333 -1.600
H 3.766 0.907 -2.759

SMILES: C=C[C@H](C[C@@H](C=C)[N+](=O)[O-])NC(C)=O

23
C9H12O2
C -0.304 0.764 -1.761
C -0.421 0.871 -3.197
O -1.299 4.253 -4.024
H 0.658 -2.603 0.207
H 0.201 -1.273 -1.782
C 0.023 -0.400 -1.162
H -0.065 -2.740 2.624
C 0.483 -1.734 0.832
C -1.024 3.284 -3.346
H 1.522 -1.299 4.655
H -0.017 0.297 0.900
H -0.983 3.376 -2.250
H -0.229 -0.047 -3.744
H -0.480 1.636 -1.144
H 0.325 -0.003 4.871
C 0.155 -0.564 0.267
H 1.645 -2.326 2.513
O 0.391 -0.766 3.003
H -0.787 1.914 -4.996
C -0.736 1.969 -3.917
C 0.632 -1.956 2.298
C 0.515 -0.960 4.394
H -0.208 -1.694 4.756

SMILES: COC/C=C/C=C/C=C\C=O

26
C9H15BrSi
H -1.294 -0.419 2.673
H 1.544 -0.939 -1.776
C -1.639 -0.673 -0.454
H 2.892 -0.316 2.082
H 2.972 -0.274 0.325
C -0.018 0.181 -2.596
H -0.558 2.009 0.928
H -2.268 -1.084 0.325
H 0.941 2.174 1.846
H 0.235 -0.417 3.545
H 2.519 -1.766 1.154
C -2.195 0.099 -1.395
C -1.409 0.687 -2.504
C 2.416 -0.680 1.171
H -0.279 -1.863 2.682
C 0.526 -0.592 -1.649
C -0.263 -0.772 2.642
H -0.043 -2.059 -0.215
Si 0.624 -0.156 1.118
Br -1.349 2.688 -2.262
C -0.185 -0.987 -0.403
H 0.980 2.063 0.082
H -1.930 0.629 -3.454
H 0.551 0.459 -3.472
H -3.254 0.316 -1.372
C 0.484 1.693 0.980

SMILES: C[Si](C)(C)[C@@H]1C=C[C@H](Br)C=C1

11
C5H4FN
H -2.548 0.070 0.810
C -1.674 0.538 1.233
C 0.914 -0.636 -1.161
F 0.600 0.940 1.173
C -0.489 0.362 0.652
H -1.770 1.142 2.120
N 3.247 0.273 -0.521
C 2.182 -0.109 -0.766
H 0.936 -1.254 -2.047
H -1.141 -0.894 -0.952
C -0.258 -0.430 -0.538

SMILES: C=C(F)/C=C\C#N